Torsional energies (calculated, isolated molecules, the rest relaxed at each angle, atoms numbered as in the SMILES, hydrogens last, machine-learned potential, ±0.4 kJ/mol)

CC(=O)/C=N/O:

| C1-C2-C4-N5 angle (degrees) | relative energy (kJ/mol) |
| --- | --- |
| -150 | 21.4 |
| -120 | 26.6 |
| -90 | 28.6 |
| -60 | 17.0 |
| -30 | 4.6 |
| 0 | 0.0 |
| 30 | 4.6 |
| 60 | 17.0 |
| 90 | 28.6 |
| 120 | 26.6 |
| 150 | 21.4 |
| 180 | 19.8 |

CC(=O)Cc1ccco1:

| C1-C2-C4-C5 angle (degrees) | relative energy (kJ/mol) |
| --- | --- |
| -150 | 5.5 |
| -120 | 6.5 |
| -90 | 2.9 |
| -60 | 1.0 |
| -30 | 0.0 |
| 0 | 1.4 |
| 30 | 0.0 |
| 60 | 1.0 |
| 90 | 2.9 |
| 120 | 6.5 |
| 150 | 5.5 |
| 180 | 4.9 |

Cc1cccc(-c2cccs2)c1:

| C5-C6-C7-C8 angle (degrees) | relative energy (kJ/mol) |
| --- | --- |
| -150 | 0.1 |
| -120 | 4.7 |
| -90 | 10.2 |
| -60 | 4.8 |
| -30 | 0.0 |
| 0 | 1.3 |
| 30 | 0.0 |
| 60 | 4.8 |
| 90 | 10.2 |
| 120 | 4.7 |
| 150 | 0.1 |
| 180 | 1.5 |

C[C@@](O)(C#N)C(F)F:

| C1-C2-C6-F7 angle (degrees) | relative energy (kJ/mol) |
| --- | --- |
| -150 | 17.5 |
| -120 | 24.7 |
| -90 | 8.3 |
| -60 | 0.0 |
| -30 | 13.1 |
| 0 | 24.9 |
| 30 | 14.5 |
| 60 | 7.4 |
| 90 | 19.1 |
| 120 | 23.6 |
| 150 | 8.2 |
| 180 | 2.5 |

Cc1ccc(C2=NNCC2)cc1:

| C4-C5-C6-N7 angle (degrees) | relative energy (kJ/mol) |
| --- | --- |
| -150 | 3.7 |
| -120 | 14.5 |
| -90 | 21.8 |
| -60 | 14.4 |
| -30 | 3.8 |
| 0 | 0.0 |
| 30 | 3.8 |
| 60 | 14.4 |
| 90 | 21.8 |
| 120 | 14.5 |
| 150 | 3.7 |
| 180 | 0.0 |